# Tautomeric equilibria (computed, gas phase, 298.15 K, ±0.3 to 0.8 kcal/mol)

| tautomer A | tautomer B | ΔH (A to B) (kcal/mol) | ΔG (A to B) (kcal/mol) | B at equilibrium (%) |
| --- | --- | --- | --- | --- |
| COC=C(N)O | COCC(N)=O | -24.7 | -25.0 | >99 |
| COCC(=N)O | COCC(N)=O | -12.2 | -12.8 | >99 |
| C=C(O)NC1CCCC(C(F)(F)F)O1 | CC(=O)NC1CCCC(C(F)(F)F)O1 | -24.1 | -25.4 | >99 |
| CC(O)=NC1CCCC(C(F)(F)F)O1 | CC(=O)NC1CCCC(C(F)(F)F)O1 | -10.9 | -11.8 | >99 |
| OC(OC1CCc2ccnnc2C1)=C1CCCCN1 | O=C(OC1CCc2ccnnc2C1)C1CCCCN1 | -24.8 | -24.5 | >99 |
| N=C(O)N1CC(C(=O)O)CC1=O | NC(=O)N1CC(C(=O)O)CC1=O | -15.3 | -16.1 | >99 |
| N=C(O)N1CC(=C(O)O)CC1=O | NC(=O)N1CC(C(=O)O)CC1=O | -39.7 | -39.9 | >99 |
| NC(=O)N1CC(C(=O)O)C=C1O | NC(=O)N1CC(C(=O)O)CC1=O | -22.0 | -22.3 | >99 |
| CC=CCC(O)=CN | CCC=CC(=O)CN | -9.2 | -9.9 | >99 |
| CC=CC=C(O)CN | CCC=CC(=O)CN | -5.3 | -6.2 | >99 |
| CCC=CC(O)C=N | CCC=CC(=O)CN | -9.7 | -10.5 | >99 |
| CC=CCC(=O)CN | CCC=CC(=O)CN | -1.4 | -1.2 | 89 |
| CS(=O)(=O)C=C(O)C=CCCl | CS(=O)(=O)CC(=O)C=CCCl | -1.9 | -2.5 | 99 |
| NC(=C(O)OCC(F)(F)F)C(F)(F)F | NC(C(=O)OCC(F)(F)F)C(F)(F)F | -20.5 | -21.0 | >99 |
| N=C(C(O)OCC(F)(F)F)C(F)(F)F | NC(C(=O)OCC(F)(F)F)C(F)(F)F | -22.3 | -22.7 | >99 |
| OC(=NCC(F)(F)F)c1ccccc1 | O=C(NCC(F)(F)F)c1ccccc1 | -13.8 | -14.2 | >99 |